Bond lengths and angles of CC(=O)NN1CCC(C(C)=O)CC1 (calculated, gas phase, atoms numbered as in the SMILES, hydrogens last)

bond,length (Å)
C1-C2,1.504
C2=O3,1.216
C2-N4,1.369
N4-N5,1.394
N5-C6,1.462
C6-C7,1.518
C7-C8,1.520
C8-C9,1.518
C9-C10,1.509
C9=O11,1.211
C8-C12,1.532
C12-C13,1.519
C13-N5,1.459

angle,value (degrees)
C1-C2-O3,123.5
C1-C2-N4,116.3
O3-C2-N4,120.1
C2-N4-N5,122.7
N4-N5-C6,110.4
N4-N5-C13,109.5
C6-N5-C13,111.5
N5-C6-C7,110.5
C6-C7-C8,110.7
C7-C8-C9,112.1
C7-C8-C12,109.8
C9-C8-C12,111.4
C8-C9-C10,117.0
C8-C9-O11,121.6